Computed conformers of CS(=O)(=O)/C=C\C(=O)COc1ccccc1 (isolated molecules, atoms numbered as in the SMILES, hydrogens last, machine-learned potential, ±0.4 kJ/mol):

| conformer | shape | energy above the lowest (kJ/mol) |
| --- | --- | --- |
| 1 | C1-S2-C5-C6 86°; C5-C6-C7-O8 -73°; C6-C7-C9-O10 26°; C7-C9-O10-C11 71°; C9-O10-C11-C12 -178° | 0.00 |
| 2 | C1-S2-C5-C6 -86°; C5-C6-C7-O8 62°; C6-C7-C9-O10 -17°; C7-C9-O10-C11 92°; C9-O10-C11-C12 170° | 0.77 |
| 3 | C1-S2-C5-C6 -107°; C5-C6-C7-O8 -120°; C6-C7-C9-O10 9°; C7-C9-O10-C11 71°; C9-O10-C11-C12 -179° | 0.78 |
| 4 | C1-S2-C5-C6 86°; C5-C6-C7-O8 -73°; C6-C7-C9-O10 26°; C7-C9-O10-C11 -174°; C9-O10-C11-C12 -1° | 3.51 |